Relaxed molecules: calculated positions (Å); atoms in the order of the SMILES, hydrogens last

C1: at (0.478, 2.862, 2.572)
N2: at (0.286, 1.432, 2.738)
C3: at (-1.031, 1.019, 2.292)
C4: at (1.370, 0.628, 2.198)
C5: at (1.513, 0.701, 0.690)
S6: at (2.471, 1.768, -0.091)
O7: at (0.707, -0.184, 0.108)
C8: at (0.648, -0.214, -1.327)
C9: at (-0.361, -1.267, -1.752)
C10: at (0.058, -2.641, -1.234)
C11: at (-0.375, -1.274, -3.279)
C12: at (-1.748, -0.909, -1.225)
H13: at (0.385, 3.196, 1.529)
H14: at (-0.270, 3.383, 3.168)
H15: at (1.468, 3.143, 2.926)
H16: at (-1.150, -0.053, 2.444)
H17: at (-1.221, 1.238, 1.232)
H18: at (-1.780, 1.540, 2.886)
H19: at (2.302, 0.968, 2.643)
H20: at (1.193, -0.413, 2.475)
H21: at (1.648, -0.438, -1.708)
H22: at (0.366, 0.778, -1.683)
H23: at (-0.640, -3.404, -1.580)
H24: at (0.075, -2.660, -0.145)
H25: at (1.054, -2.905, -1.596)
H26: at (-0.660, -0.298, -3.675)
H27: at (-1.092, -2.009, -3.645)
H28: at (0.606, -1.532, -3.680)
H29: at (-2.056, 0.077, -1.580)
H30: at (-1.762, -0.899, -0.136)
H31: at (-2.482, -1.636, -1.569)

Bonds of each atom but hydrogen, with their lengths:
C1: N2 1.452, H13 1.099, H14 1.089, H15 1.088
N2: C1 1.452, C3 1.451, C4 1.454
C3: N2 1.451, H16 1.089, H17 1.099, H18 1.089
C4: N2 1.454, C5 1.517, H19 1.087, H20 1.092
C5: C4 1.517, S6 1.633, O7 1.331
S6: C5 1.633
O7: C5 1.331, C8 1.437
C8: O7 1.437, C9 1.519, H21 1.093, H22 1.091
C9: C8 1.519, C10 1.527, C11 1.527, C12 1.526
C10: C9 1.527, H23 1.090, H24 1.089, H25 1.092
C11: C9 1.527, H26 1.091, H27 1.090, H28 1.091
C12: C9 1.526, H29 1.092, H30 1.089, H31 1.089

Double bond: C5=S6

SMILES: CN(C)CC(=S)OCC(C)(C)C

C1: at (-1.124, -1.823, -0.568)
S2: at (0.238, -0.861, -1.137)
O3: at (1.205, -1.751, -1.704)
O4: at (-0.277, 0.227, -1.923)
C5: at (0.982, -0.187, 0.337)
C6: at (0.279, 1.025, 0.944)
N7: at (0.212, 2.220, 0.170)
O8: at (-0.984, 0.635, 1.323)
F9: at (1.026, 1.343, 2.066)
H10: at (-1.574, -2.236, -1.467)
H11: at (-0.749, -2.619, 0.067)
H12: at (-1.818, -1.180, -0.038)
H13: at (1.988, 0.090, 0.025)
H14: at (1.049, -0.989, 1.069)
H15: at (1.119, 2.659, 0.126)
H16: at (-0.094, 1.997, -0.771)
H17: at (-1.476, 1.449, 1.480)

Bonds of each atom but hydrogen, with their lengths:
C1: S2 1.762, H10 1.087, H11 1.085, H12 1.084
S2: C1 1.762, O3 1.431, O4 1.438, C5 1.783
O3: S2 1.431
O4: S2 1.438
C5: S2 1.783, C6 1.527, H13 1.089, H14 1.088
C6: C5 1.527, N7 1.425, O8 1.375, F9 1.385
N7: C6 1.425, H15 1.009, H16 1.014
O8: C6 1.375, H17 0.964
F9: C6 1.385

Double bonds: S2=O3, S2=O4

SMILES: CS(=O)(=O)C[C@@](N)(O)F